Conformers (computed, isolated molecules, atoms numbered as in the SMILES, hydrogens last, ±0.4 kJ/mol):

**O=C(O)[C@](/C=N/O)(NO)Oc1nn[nH]n1**

{"conformer": "1", "shape": "O1-C2-O3-H16 -178°; O1-C2-C4-C5 -88°; C2-C4-C5-N6 -101°; C5-N6-O7-H18 -180°; C2-C4-N8-O9 177°; hydrogen bond N8-H···N15 2.20 Å", "delta_e_kj_per_mol": 0.0}
{"conformer": "2", "shape": "O1-C2-O3-H16 179°; O1-C2-C4-C5 -171°; C2-C4-C5-N6 -13°; C5-N6-O7-H18 -180°; C2-C4-N8-O9 54°; hydrogen bond O3-H···N6 1.79 Å", "delta_e_kj_per_mol": 9.9}
{"conformer": "3", "shape": "O1-C2-O3-H16 171°; O1-C2-C4-C5 -132°; C2-C4-C5-N6 -52°; C5-N6-O7-H18 -178°; C2-C4-N8-O9 -60°; hydrogen bond O3-H···N6 1.95 Å", "delta_e_kj_per_mol": 10.8}
{"conformer": "4", "shape": "O1-C2-O3-H16 0°; O1-C2-C4-C5 -132°; C2-C4-C5-N6 177°; C5-N6-O7-H18 179°; C2-C4-N8-O9 -60°", "delta_e_kj_per_mol": 11.1}
{"conformer": "5", "shape": "O1-C2-O3-H16 -5°; O1-C2-C4-C5 -54°; C2-C4-C5-N6 -135°; C5-N6-O7-H18 -179°; C2-C4-N8-O9 -77°", "delta_e_kj_per_mol": 12.0}

**O=C(O)[C@](/C=N\O)(NO)Oc1nn[nH]n1**

{"conformer": "1", "shape": "O1-C2-O3-H16 -2°; O1-C2-C4-C5 41°; C2-C4-C5-N6 -179°; C5-N6-O7-H18 -180°; C2-C4-N8-O9 -58°; hydrogen bond N8-H···O7 2.19 Å", "delta_e_kj_per_mol": 0.0}
{"conformer": "2", "shape": "O1-C2-O3-H16 0°; O1-C2-C4-C5 35°; C2-C4-C5-N6 179°; C5-N6-O7-H18 180°; C2-C4-N8-O9 -62°; hydrogen bond N8-H···O7 2.20 Å", "delta_e_kj_per_mol": 1.7}
{"conformer": "3", "shape": "O1-C2-O3-H16 175°; O1-C2-C4-C5 -104°; C2-C4-C5-N6 -73°; C5-N6-O7-H18 176°; C2-C4-N8-O9 -67°; hydrogen bond O3-H···O7 1.95 Å; hydrogen bond N8-H···N12 2.19 Å", "delta_e_kj_per_mol": 3.6}
{"conformer": "4", "shape": "O1-C2-O3-H16 2°; O1-C2-C4-C5 -130°; C2-C4-C5-N6 52°; C5-N6-O7-H18 -178°; C2-C4-N8-O9 -59°; hydrogen bond N8-H···N15 2.22 Å", "delta_e_kj_per_mol": 6.7}
{"conformer": "5", "shape": "O1-C2-O3-H16 174°; O1-C2-C4-C5 -17°; C2-C4-C5-N6 -130°; C5-N6-O7-H18 -179°; C2-C4-N8-O9 61°; hydrogen bond N8-H···N12 2.21 Å; hydrogen bond O9-H···O7 1.88 Å", "delta_e_kj_per_mol": 8.4}

**O=C(O)[C@H](/C=N\OCCO)C(F)(F)c1snnc1F**

{"conformer": "1", "shape": "O1-C2-O3-H20 4°; O1-C2-C4-C5 -54°; C2-C4-C5-N6 -42°; C5-N6-O7-C8 165°; N6-O7-C8-C9 -77°; hydrogen bond O10-H···O1 2.01 Å", "delta_e_kj_per_mol": 0.0}
{"conformer": "2", "shape": "O1-C2-O3-H20 5°; O1-C2-C4-C5 -55°; C2-C4-C5-N6 -45°; C5-N6-O7-C8 -173°; N6-O7-C8-C9 -168°", "delta_e_kj_per_mol": 10.3}
{"conformer": "3", "shape": "O1-C2-O3-H20 1°; O1-C2-C4-C5 36°; C2-C4-C5-N6 137°; C5-N6-O7-C8 -179°; N6-O7-C8-C9 75°", "delta_e_kj_per_mol": 11.4}
{"conformer": "4", "shape": "O1-C2-O3-H20 1°; O1-C2-C4-C5 32°; C2-C4-C5-N6 145°; C5-N6-O7-C8 -174°; N6-O7-C8-C9 74°", "delta_e_kj_per_mol": 12.7}

**O=C(O)[C@H](CC(F)(F)F)Oc1cc(NC(=O)[C@]2(F)CCCN2)[nH]n1**

{"conformer": "1", "shape": "O1-C2-O3-H25 -3°; O1-C2-C4-C5 -72°; C2-C4-C5-C6 165°; C4-C5-C6-F7 66°; C2-C4-O10-C11 -73°; hydrogen bond N23-H···O16 2.08 Å", "delta_e_kj_per_mol": 0.0}
{"conformer": "2", "shape": "O1-C2-O3-H25 -2°; O1-C2-C4-C5 -96°; C2-C4-C5-C6 63°; C4-C5-C6-F7 170°; C2-C4-O10-C11 -65°; hydrogen bond N23-H···O16 2.09 Å", "delta_e_kj_per_mol": 0.7}
{"conformer": "3", "shape": "O1-C2-O3-H25 -1°; O1-C2-C4-C5 118°; C2-C4-C5-C6 -60°; C4-C5-C6-F7 175°; C2-C4-O10-C11 -73°; hydrogen bond N23-H···O16 2.09 Å", "delta_e_kj_per_mol": 3.8}
{"conformer": "4", "shape": "O1-C2-O3-H25 0°; O1-C2-C4-C5 -125°; C2-C4-C5-C6 66°; C4-C5-C6-F7 -62°; C2-C4-O10-C11 -156°; hydrogen bond N23-H···O16 2.08 Å", "delta_e_kj_per_mol": 7.7}
{"conformer": "5", "shape": "O1-C2-O3-H25 0°; O1-C2-C4-C5 -125°; C2-C4-C5-C6 65°; C4-C5-C6-F7 -62°; C2-C4-O10-C11 -155°; hydrogen bond N23-H···O16 2.08 Å", "delta_e_kj_per_mol": 9.3}